# Computed reaction enthalpies from bond strengths (gas phase, 298.15 K, bond dissociation enthalpies in kJ/mol, ±3 kJ/mol)

CC(C)c1cc2cccc([N+](=O)[O-])c2[nH]1 + hydrogen ([H][H]) → O=[N+]([O-])c1cccc2cc[nH]c12 + propane (CCC); broken C-C in CC(C)c1cc2cccc([N+](=O)[O-])c2[nH]1 460.4, H-H in hydrogen ([H][H]) 435.4; formed C-H in O=[N+]([O-])c1cccc2cc[nH]c12 501.1, C-H in propane (CCC) 411.8; ΔH 895.8 - 912.9 = -17.1 kJ/mol

CC(C)c1cccc2cc(C#N)[nH]c12 + hydrogen chloride (Cl) → CC(C)c1c(Cl)ccc2cc(C#N)[nH]c12 + hydrogen ([H][H]); broken C-H in CC(C)c1cccc2cc(C#N)[nH]c12 470.3, Cl-H in hydrogen chloride (Cl) 431.1; formed C-Cl in CC(C)c1c(Cl)ccc2cc(C#N)[nH]c12 400.0, H-H in hydrogen ([H][H]) 435.4; ΔH 901.4 - 835.4 = 66.0 kJ/mol

CC(C)c1cccc2cc(C(C)(C)C)[nH]c12 + bromine (BrBr) → bromomethane (CBr) + CC(Br)c1cccc2cc(C(C)(C)C)[nH]c12; broken C-C in CC(C)c1cccc2cc(C(C)(C)C)[nH]c12 316.6, Br-Br in bromine (BrBr) 192.5; formed C-Br in bromomethane (CBr) 293.5, C-Br in CC(Br)c1cccc2cc(C(C)(C)C)[nH]c12 251.2; ΔH 509.1 - 544.7 = -35.6 kJ/mol